# Bonds broken and formed (computed, isolated molecules, 298.15 K, bond dissociation enthalpies in kJ/mol, from a machine-learned potential, ±2 kJ/mol)

OCCC=Cc1cccc(-c2ccccc2)c1 + CCl (chloromethane) -> CO (methanol) + ClCCC=Cc1cccc(-c2ccccc2)c1
Broken: O-C in OCCC=Cc1cccc(-c2ccccc2)c1 399, C-Cl in CCl (chloromethane) 350
Formed: O-C in CO (methanol) 384, C-Cl in ClCCC=Cc1cccc(-c2ccccc2)c1 355
ΔH = 749 - 739 = 10 kJ/mol

COC(=N)Cc1ccc(F)cc1 + N (ammonia) -> N=C(N)Cc1ccc(F)cc1 + CO (methanol)
Broken: C-O in COC(=N)Cc1ccc(F)cc1 417, N-H in N (ammonia) 449
Formed: C-N in N=C(N)Cc1ccc(F)cc1 409, O-H in CO (methanol) 438
ΔH = 866 - 847 = 19 kJ/mol

CC(C)(C)c1cc(C2CCC2)[nH]n1 + S (hydrogen sulfide) -> CC(C)(C)S + c1cc(C2CCC2)[nH]n1
Broken: C-C in CC(C)(C)c1cc(C2CCC2)[nH]n1 441, S-H in S (hydrogen sulfide) 380
Formed: C-S in CC(C)(C)S 305, C-H in c1cc(C2CCC2)[nH]n1 490
ΔH = 821 - 795 = 26 kJ/mol